Conformers (computed, gas phase, atoms numbered as in the SMILES, hydrogens last, ±0.1 kcal/mol):

C[C@@]12CCSC[C@@]13[C@@H](C2)NCC[C@H]3C(=O)[C@H]1CCCCN1:

conformer,shape,relative energy (kcal/mol)
1,C12-C13-C14-O15 55°; C13-C14-C16-C17 76°; hydrogen bond N21-H···O15 2.14 Å,0.00
2,C12-C13-C14-O15 58°; C13-C14-C16-C17 80°,0.68
3,C12-C13-C14-O15 -160°; C13-C14-C16-C17 143°,0.99
4,C12-C13-C14-O15 136°; C13-C14-C16-C17 113°,1.43
5,C12-C13-C14-O15 118°; C13-C14-C16-C17 128°,1.43

C[C@@]12CCSC[C@@]13[C@H](C2)NCC[C@@H]3C(=O)[C@@H]1CCCCN1:

conformer,shape,relative energy (kcal/mol)
1,C12-C13-C14-O15 -29°; C13-C14-C16-C17 -77°,0.00
2,C12-C13-C14-O15 -29°; C13-C14-C16-C17 -79°,0.30
3,C12-C13-C14-O15 -32°; C13-C14-C16-C17 -78°,0.86
4,C12-C13-C14-O15 148°; C13-C14-C16-C17 -157°,1.24

CC(=O)OCOC(=O)NCC=O:

conformer,shape,relative energy (kcal/mol)
1,C1-C2-O4-C5 -174°; C2-O4-C5-O6 72°; O4-C5-O6-C7 79°; C5-O6-C7-O8 16°; O6-C7-N9-C10 21°,0.00
2,C1-C2-O4-C5 -178°; C2-O4-C5-O6 82°; O4-C5-O6-C7 85°; C5-O6-C7-O8 4°; O6-C7-N9-C10 -165°,0.26
3,C1-C2-O4-C5 178°; C2-O4-C5-O6 180°; O4-C5-O6-C7 81°; C5-O6-C7-O8 4°; O6-C7-N9-C10 -177°,0.50
4,C1-C2-O4-C5 -179°; C2-O4-C5-O6 81°; O4-C5-O6-C7 83°; C5-O6-C7-O8 6°; O6-C7-N9-C10 179°,1.12
5,C1-C2-O4-C5 -177°; C2-O4-C5-O6 177°; O4-C5-O6-C7 -83°; C5-O6-C7-O8 -3°; O6-C7-N9-C10 165°,1.30